Computed electron affinities of radicals (gas phase, 298.15 K, ±2 kJ/mol)

| radical | anion | electron affinity (kJ/mol) |
| --- | --- | --- |
| NCCB([O])O | NCCB([O-])O | 294 |
| O=C[CH]NC(=O)OCF | O=C[CH-]NC(=O)OCF | 197 |
| O=CC[N]C(=O)OCF | O=CC[N-]C(=O)OCF | 338 |